Conformers (calculated, gas phase, atoms numbered as in the SMILES, hydrogens last, ±0.4 kJ/mol):

OC(O)(S)Cc1ccccc1

conformer	shape	energy above the lowest (kJ/mol)
1	H12-O1-C2-O3 73°; O1-C2-O3-H13 55°; O1-C2-S4-H14 -172°; O1-C2-C5-C6 55°; C2-C5-C6-C7 81°	0.00
2	H12-O1-C2-O3 -73°; O1-C2-O3-H13 -51°; O1-C2-S4-H14 -41°; O1-C2-C5-C6 -54°; C2-C5-C6-C7 96°	1.56
3	H12-O1-C2-O3 -53°; O1-C2-O3-H13 -68°; O1-C2-S4-H14 -178°; O1-C2-C5-C6 172°; C2-C5-C6-C7 -103°	2.73
4	H12-O1-C2-O3 -89°; O1-C2-O3-H13 53°; O1-C2-S4-H14 57°; O1-C2-C5-C6 -67°; C2-C5-C6-C7 78°	3.01
5	H12-O1-C2-O3 -64°; O1-C2-O3-H13 175°; O1-C2-S4-H14 72°; O1-C2-C5-C6 -66°; C2-C5-C6-C7 74°	5.64

CC[C@H]1CC[C@]2(/C(Cl)=N/c3ncno3)CC[C@H]2C[C@@H]1C

conformer	shape	energy above the lowest (kJ/mol)
1	C1-C2-C3-C4 -59°; C5-C6-C7-Cl8 -52°; C7-N9-C10-N11 89°	0.00
2	C1-C2-C3-C4 -59°; C5-C6-C7-Cl8 -54°; C7-N9-C10-N11 -101°	0.29
3	C1-C2-C3-C4 75°; C5-C6-C7-Cl8 -58°; C7-N9-C10-N11 86°	13.12
4	C1-C2-C3-C4 75°; C5-C6-C7-Cl8 -57°; C7-N9-C10-N11 -99°	13.22

CC[C@H]1CC[C@]2(/C(Cl)=N\c3ncno3)CC[C@H]2C[C@@H]1C

conformer	shape	energy above the lowest (kJ/mol)
1	C1-C2-C3-C4 67°; C5-C6-C7-Cl8 -49°; C7-N9-C10-N11 82°	0.00
2	C1-C2-C3-C4 62°; C5-C6-C7-Cl8 141°; C7-N9-C10-N11 -61°	3.84
3	C1-C2-C3-C4 168°; C5-C6-C7-Cl8 140°; C7-N9-C10-N11 -58°	5.36
4	C1-C2-C3-C4 74°; C5-C6-C7-Cl8 134°; C7-N9-C10-N11 -61°	7.92
5	C1-C2-C3-C4 171°; C5-C6-C7-Cl8 -55°; C7-N9-C10-N11 84°	12.32

CC#C[C@](O)(CCC(=O)O)OC

conformer	shape	energy above the lowest (kJ/mol)
1	C3-C4-O5-H16 -157°; C3-C4-C6-C7 67°; C4-C6-C7-C8 83°; C6-C7-C8-O9 -1°; C7-C8-O10-H21 -180°; hydrogen bond O5-H···O9 2.05 Å	0.00
2	C3-C4-O5-H16 26°; C3-C4-C6-C7 177°; C4-C6-C7-C8 -178°; C6-C7-C8-O9 3°; C7-C8-O10-H21 -180°	8.77
3	C3-C4-O5-H16 -169°; C3-C4-C6-C7 63°; C4-C6-C7-C8 70°; C6-C7-C8-O9 -150°; C7-C8-O10-H21 176°	10.31
4	C3-C4-O5-H16 65°; C3-C4-C6-C7 -179°; C4-C6-C7-C8 80°; C6-C7-C8-O9 35°; C7-C8-O10-H21 -177°	10.91
5	C3-C4-O5-H16 50°; C3-C4-C6-C7 56°; C4-C6-C7-C8 -180°; C6-C7-C8-O9 1°; C7-C8-O10-H21 -180°	12.35

O=C=C(CC1CCC1)C(=O)O

conformer	shape	energy above the lowest (kJ/mol)
1	C2-C3-C4-C5 -101°; C3-C4-C5-C6 68°; C2-C3-C9-O10 -180°; C3-C9-O11-H21 -179°	0.00
2	C2-C3-C4-C5 88°; C3-C4-C5-C6 66°; C2-C3-C9-O10 178°; C3-C9-O11-H21 179°	1.95
3	C2-C3-C4-C5 -89°; C3-C4-C5-C6 58°; C2-C3-C9-O10 -178°; C3-C9-O11-H21 -179°	2.54
4	C2-C3-C4-C5 -101°; C3-C4-C5-C6 172°; C2-C3-C9-O10 -179°; C3-C9-O11-H21 -179°	2.66
5	C2-C3-C4-C5 -80°; C3-C4-C5-C6 -69°; C2-C3-C9-O10 -180°; C3-C9-O11-H21 -180°	4.69

CC(=O)Nc1cc(P(C)C)c[nH]1

conformer	shape	energy above the lowest (kJ/mol)
1	C1-C2-N4-C5 -178°; C2-N4-C5-C6 179°; C6-C7-P8-C9 50°; hydrogen bond N12-H···O3 2.02 Å	0.00
2	C1-C2-N4-C5 -180°; C2-N4-C5-C6 180°; C6-C7-P8-C9 -82°; hydrogen bond N12-H···O3 2.02 Å	4.08
3	C1-C2-N4-C5 178°; C2-N4-C5-C6 -179°; C6-C7-P8-C9 -130°; hydrogen bond N12-H···O3 2.01 Å	5.38
4	C1-C2-N4-C5 -177°; C2-N4-C5-C6 -3°; C6-C7-P8-C9 -50°	25.02
5	C1-C2-N4-C5 -1°; C2-N4-C5-C6 0°; C6-C7-P8-C9 -50°	30.79